Computed bond lengths and angles (isolated molecules, atoms numbered as in the SMILES, hydrogens last):

O=C[C@@H]1CCC[C@@H]2CNCC[C@@]21NC(=O)NC1CCCCC1

| bond | length (Å) |
| --- | --- |
| O1=C2 | 1.210 |
| C2-C3 | 1.505 |
| C3-C4 | 1.533 |
| C4-C5 | 1.522 |
| C5-C6 | 1.523 |
| C6-C7 | 1.530 |
| C7-C8 | 1.545 |
| C8-N9 | 1.463 |
| N9-C10 | 1.454 |
| C10-C11 | 1.541 |
| C11-C12 | 1.544 |
| C12-N13 | 1.475 |
| N13-C14 | 1.385 |
| C14=O15 | 1.223 |
| C14-N16 | 1.371 |
| N16-C17 | 1.462 |
| C17-C18 | 1.526 |
| C18-C19 | 1.526 |
| C19-C20 | 1.525 |
| C20-C21 | 1.525 |
| C21-C22 | 1.525 |
| C12-C3 | 1.542 |
| C22-C17 | 1.528 |
| C12-C7 | 1.539 |

| angle | value (degrees) |
| --- | --- |
| O1-C2-C3 | 126.5 |
| C2-C3-C4 | 109.5 |
| C2-C3-C12 | 114.5 |
| C4-C3-C12 | 113.7 |
| C3-C4-C5 | 110.7 |
| C4-C5-C6 | 110.7 |
| C5-C6-C7 | 111.3 |
| C6-C7-C8 | 113.0 |
| C6-C7-C12 | 110.6 |
| C8-C7-C12 | 110.8 |
| C7-C8-N9 | 115.9 |
| C8-N9-C10 | 110.9 |
| N9-C10-C11 | 113.9 |
| C10-C11-C12 | 112.9 |

O=C[C@@H]1CCC[C@@H]2CNCC[C@]21NC(=O)NC1CCCCC1

| bond | length (Å) |
| --- | --- |
| O1=C2 | 1.208 |
| C2-C3 | 1.518 |
| C3-C4 | 1.521 |
| C4-C5 | 1.523 |
| C5-C6 | 1.523 |
| C6-C7 | 1.526 |
| C7-C8 | 1.539 |
| C8-N9 | 1.463 |
| N9-C10 | 1.460 |
| C10-C11 | 1.534 |
| C11-C12 | 1.544 |
| C12-N13 | 1.469 |
| N13-C14 | 1.378 |
| C14=O15 | 1.222 |
| C14-N16 | 1.371 |
| N16-C17 | 1.455 |
| C17-C18 | 1.526 |
| C18-C19 | 1.525 |
| C19-C20 | 1.525 |
| C20-C21 | 1.525 |
| C21-C22 | 1.526 |
| C12-C3 | 1.545 |
| C22-C17 | 1.522 |
| C12-C7 | 1.546 |

| angle | value (degrees) |
| --- | --- |
| O1-C2-C3 | 122.6 |
| C2-C3-C4 | 112.6 |
| C2-C3-C12 | 117.4 |
| C4-C3-C12 | 112.5 |
| C3-C4-C5 | 110.1 |
| C4-C5-C6 | 110.9 |
| C5-C6-C7 | 112.5 |
| C6-C7-C8 | 110.2 |
| C6-C7-C12 | 112.7 |
| C8-C7-C12 | 112.3 |
| C7-C8-N9 | 110.8 |
| C8-N9-C10 | 110.3 |
| N9-C10-C11 | 109.5 |
| C10-C11-C12 | 112.1 |

O=C[C@@H]1CCC[C@H]2CNCC[C@@]21NC(=O)NC1CCCCC1

| bond | length (Å) |
| --- | --- |
| O1=C2 | 1.209 |
| C2-C3 | 1.507 |
| C3-C4 | 1.537 |
| C4-C5 | 1.525 |
| C5-C6 | 1.523 |
| C6-C7 | 1.528 |
| C7-C8 | 1.540 |
| C8-N9 | 1.465 |
| N9-C10 | 1.463 |
| C10-C11 | 1.531 |
| C11-C12 | 1.545 |
| C12-N13 | 1.478 |
| N13-C14 | 1.384 |
| C14=O15 | 1.223 |
| C14-N16 | 1.373 |
| N16-C17 | 1.461 |
| C17-C18 | 1.526 |
| C18-C19 | 1.526 |
| C19-C20 | 1.525 |
| C20-C21 | 1.525 |
| C21-C22 | 1.526 |
| C12-C3 | 1.538 |
| C22-C17 | 1.528 |
| C12-C7 | 1.543 |

| angle | value (degrees) |
| --- | --- |
| O1-C2-C3 | 128.2 |
| C2-C3-C4 | 106.7 |
| C2-C3-C12 | 115.9 |
| C4-C3-C12 | 111.8 |
| C3-C4-C5 | 110.7 |
| C4-C5-C6 | 110.7 |
| C5-C6-C7 | 112.5 |
| C6-C7-C8 | 110.2 |
| C6-C7-C12 | 112.3 |
| C8-C7-C12 | 112.1 |
| C7-C8-N9 | 110.9 |
| C8-N9-C10 | 110.3 |
| N9-C10-C11 | 109.5 |
| C10-C11-C12 | 111.4 |

O=C[C@@H]1CCC[C@H]2CNCC[C@]21NC(=O)NC1CCCCC1

| bond | length (Å) |
| --- | --- |
| O1=C2 | 1.210 |
| C2-C3 | 1.509 |
| C3-C4 | 1.538 |
| C4-C5 | 1.523 |
| C5-C6 | 1.523 |
| C6-C7 | 1.529 |
| C7-C8 | 1.536 |
| C8-N9 | 1.457 |
| N9-C10 | 1.461 |
| C10-C11 | 1.525 |
| C11-C12 | 1.537 |
| C12-N13 | 1.469 |
| N13-C14 | 1.374 |
| C14=O15 | 1.225 |
| C14-N16 | 1.372 |
| N16-C17 | 1.452 |
| C17-C18 | 1.523 |
| C18-C19 | 1.525 |
| C19-C20 | 1.525 |
| C20-C21 | 1.525 |
| C21-C22 | 1.525 |
| C12-C3 | 1.542 |
| C22-C17 | 1.528 |
| C12-C7 | 1.546 |

| angle | value (degrees) |
| --- | --- |
| O1-C2-C3 | 127.0 |
| C2-C3-C4 | 106.7 |
| C2-C3-C12 | 114.6 |
| C4-C3-C12 | 113.2 |
| C3-C4-C5 | 111.1 |
| C4-C5-C6 | 110.5 |
| C5-C6-C7 | 112.4 |
| C6-C7-C8 | 111.2 |
| C6-C7-C12 | 112.0 |
| C8-C7-C12 | 110.5 |
| C7-C8-N9 | 114.9 |
| C8-N9-C10 | 111.2 |
| N9-C10-C11 | 113.9 |
| C10-C11-C12 | 111.6 |